Proton affinities, computed (isolated molecules, 298.15 K, ±2 kJ/mol)

**O=P(O)(O)OCC(O)c1ccc(Cl)cc1**

ion formed                       atom  proton affinity (kJ/mol)
OC(COP(O)(O)=[OH+])c1ccc(Cl)cc1  O     897.8
O=P(O)(O)[OH+]CC(O)c1ccc(Cl)cc1  O     774.6

**C=CCNc1cccc(C#N)c1**

ion formed               atom  proton affinity (kJ/mol)
C=CC[NH2+]c1cccc(C#N)c1  N     881.5
C=CCNc1cccc(C#[NH+])c1   N     838.6

**CC(=O)Oc1csc(O)n1**

ion formed              atom  proton affinity (kJ/mol)
CC(=O)Oc1csc(O)[nH+]1   N     898.0
CC(=[OH+])Oc1csc(O)n1   O     862.3
CC(=O)Oc1csc([OH2+])n1  O     687.6